Calculated isomers (gas phase, 298.15 K, from a machine-learned potential, ±0.3 kcal/mol)

C15H17BrN4O3

| isomer | ΔH relative to the lowest isomer listed (kcal/mol) |
| --- | --- |
| CN/C(=C/c1n[nH]c(C(=O)Oc2cccc(C)c2)n1)[C@@H](Br)CO | 0.0 |
| CN/C(=C\c1n[nH]c(C(=O)Oc2cccc(C)c2)n1)[C@@H](Br)CO | 1.3 |

C6H9NO2S

| isomer | ΔH relative to the lowest isomer listed (kcal/mol) |
| --- | --- |
| C=C[C@@H]1C(=O)N[C@H]1[S@@](C)=O | 0.0 |
| C=C[C@@H]1C(=O)N[C@H]1[S@](C)=O | 0.5 |
| C=C[C@@H]1C(=O)N[C@@H]1[S@](C)=O | 0.7 |
| C=C[C@@H]1C(=O)N[C@@H]1[S@@](C)=O | 1.6 |